Electron affinities of radicals (calculated, gas phase, 298.15 K, ±0.02 eV)

| radical | anion | electron affinity (eV) |
| --- | --- | --- |
| [CH2]C(=O)C1(O)CCON1 | [CH2-]C(=O)C1(O)CCON1 | 2.414 |
| CC(=O)C1([O])CCON1 | CC(=O)C1([O-])CCON1 | 2.977 |
| CC(=O)C1(O)CCO[N]1 | CC(=O)C1(O)CCO[N-]1 | 1.404 |
| [CH2]C(=O)C1(O)SCC1O | [CH2-]C(=O)C1(O)SCC1O | 2.712 |